Reaction enthalpies from bond strengths (calculated, isolated molecules, 298.15 K, bond dissociation enthalpies in kcal/mol, ±0.6 kcal/mol)

CC(=O)c1cccc2ccc(CO)cc12 + S → CC(=O)c1cccc2ccc(S)cc12 + CO; broken C-C in CC(=O)c1cccc2ccc(CO)cc12 99.7, S-H in S 90.9; formed C-S in CC(=O)c1cccc2ccc(S)cc12 88.3, C-H in CO 96.0; ΔH 190.6 - 184.3 = 6.3 kcal/mol

CC(=O)c1cccc2ccc(N(C)C)cc12 + [H][H] → CN(C)c1ccc2cccc(C=O)c2c1 + C; broken C-C in CC(=O)c1cccc2ccc(N(C)C)cc12 81.7, H-H in [H][H] 104.1; formed C-H in CN(C)c1ccc2cccc(C=O)c2c1 90.1, C-H in C 104.7; ΔH 185.8 - 194.8 = -9.0 kcal/mol